# Calculated electron affinities of radicals (isolated molecules, 298.15 K, from a machine-learned potential, ±2 kJ/mol)

radical: anion | electron affinity (kJ/mol)
[CH2]C(=O)OC1CC(N)OC1=O: [CH2-]C(=O)OC1CC(N)OC1=O | 230.0
CC(=O)O[C]1CC(N)OC1=O: CC(=O)O[C-]1CC(N)OC1=O | 184.8
N#C[CH]CC[N+](=O)[O-]: N#C[CH-]CC[N+](=O)[O-] | 199.6
[CH2]C(=O)COC(=O)C(O)C(C)(C)C: [CH2-]C(=O)COC(=O)C(O)C(C)(C)C | 223.8
CC(=O)COC(=O)[C](O)C(C)(C)C: CC(=O)COC(=O)[C-](O)C(C)(C)C | 154.1
CC(=O)COC(=O)C([O])C(C)(C)C: CC(=O)COC(=O)C([O-])C(C)(C)C | 272.0
[NH]c1cc2ccccc2o1: [NH-]c1cc2ccccc2o1 | 177.8
[CH2]C(=O)OC1CCCC(C(=O)O)O1: [CH2-]C(=O)OC1CCCC(C(=O)O)O1 | 252.8
CC(=O)OC1CCC[C](C(=O)O)O1: CC(=O)OC1CCC[C-](C(=O)O)O1 | 165.5
CC(=O)OC1CCCC(C([O])=O)O1: CC(=O)OC1CCCC(C(=O)[O-])O1 | 356.6
c1ccc(C2C[N]CCO2)cc1: c1ccc(C2C[N-]CCO2)cc1 | 109.3
CC(C)(C)c1cccc(C(=O)[N]C[N+](=O)[O-])c1: CC(C)(C)c1cccc(C(=O)[N-]C[N+](=O)[O-])c1 | 353.7
C=CCOC(c1nnsc1OCC)C1CCCC[N]1: C=CCOC(c1nnsc1OCC)C1CCCC[N-]1 | 141.1
O=C1[CH]CC(O)CC1Cc1ccccc1: O=C1[CH-]CC(O)CC1Cc1ccccc1 | 204.3
[O]C1CCC(=O)C(Cc2ccccc2)C1: O=C1CCC([O-])CC1Cc1ccccc1 | 250.9
O=C1CCC(O)C[C]1Cc1ccccc1: O=C1CCC(O)C[C-]1Cc1ccccc1 | 195.7
[CH2]C(=O)Oc1cccc(C(=O)OCS(C)(=O)=O)c1: [CH2-]C(=O)Oc1cccc(C(=O)OCS(C)(=O)=O)c1 | 259.0
CC(=O)Oc1cccc(C(=O)O[CH]S(C)(=O)=O)c1: CC(=O)Oc1cccc(C(=O)O[CH-]S(C)(=O)=O)c1 | 226.4
[CH2]S(=O)(=O)COC(=O)c1cccc(OC(C)=O)c1: [CH2-]S(=O)(=O)COC(=O)c1cccc(OC(C)=O)c1 | 251.3